# Conformers of O=C(CCc1ccccc1)O/N=C/Cl (calculated, isolated molecules, atoms numbered as in the SMILES, hydrogens last, ±0.4 kJ/mol)

conformer,shape,energy above the lowest (kJ/mol)
1,O1-C2-C3-C4 -74°; C2-C3-C4-C5 -56°; C3-C4-C5-C6 -79°; O1-C2-O11-N12 0°; C2-O11-N12-C13 136°,0.0
2,O1-C2-C3-C4 -58°; C2-C3-C4-C5 -64°; C3-C4-C5-C6 -86°; O1-C2-O11-N12 -3°; C2-O11-N12-C13 166°,1.4
3,O1-C2-C3-C4 0°; C2-C3-C4-C5 -179°; C3-C4-C5-C6 90°; O1-C2-O11-N12 180°; C2-O11-N12-C13 -180°,3.0